Computed electron affinities of radicals (isolated molecules, 298.15 K, ±0.5 kcal/mol)

radical: anion; electron affinity (kcal/mol)
- [NH]c1ccc(C=CS)cc1: [NH-]c1ccc(C=CS)cc1; 46.0
- Nc1ccc(C=C[S])cc1: Nc1ccc(C=C[S-])cc1; 49.7